Calculated vibrations (isolated molecules, harmonic)

COC(=O)[C@H]1C[C@@H](C[C@@]2([N+](=O)[O-])CCSC2)CN1, C11H18N2O4S

Frequencies (harmonic, cm-1): 12, 32, 42, 58, 70, 77, 102, 127, 151, 160, 177, 210, 230, 258, 293, 298, 324, 355, 380, 420, 425, 462, 533, 559, 593, 596, 651, 674, 710, 756, 774, 778, 812, 851, 856, 860, 873, 902, 918, 946, 955, 982, 1010, 1032, 1040, 1050, 1083, 1103, 1112, 1126, 1153, 1167, 1185, 1192, 1205, 1212, 1219, 1242, 1246, 1258, 1267, 1276, 1306, 1311, 1327, 1333, 1358, 1368, 1375, 1384, 1396, 1417, 1468, 1468, 1476, 1480, 1488, 1497, 1506, 1508, 1510, 1526, 1604, 1788, 2964, 3031, 3055, 3060, 3062, 3064, 3066, 3070, 3084, 3086, 3097, 3125, 3140, 3148, 3149, 3154, 3182, 3538
Zero-point energy: 785.9 kJ/mol
Entropy at 298.15 K (vibrations below 60 cm^-1 counted as 60): 575.6 J/(mol K)
Rotational constants (GHz): 0.731, 0.190, 0.170

CN[C@H](C)Oc1ncc(S(N)(=O)=O)cc1/C=N/O, C9H14N4O4S

Frequencies (harmonic, cm-1): 18, 33, 40, 63, 82, 90, 102, 120, 132, 165, 184, 199, 213, 238, 257, 298, 306, 313, 338, 377, 413, 415, 420, 439, 479, 493, 512, 545, 572, 607, 631, 653, 657, 730, 784, 798, 803, 887, 890, 902, 948, 966, 977, 986, 1002, 1024, 1066, 1094, 1106, 1126, 1159, 1177, 1206, 1221, 1234, 1282, 1289, 1298, 1343, 1362, 1402, 1414, 1428, 1430, 1463, 1465, 1480, 1497, 1501, 1513, 1520, 1540, 1590, 1612, 1635, 1674, 3005, 3062, 3097, 3114, 3136, 3147, 3151, 3166, 3206, 3210, 3537, 3568, 3652, 3840
Zero-point energy: 652.7 kJ/mol
Entropy at 298.15 K (vibrations below 60 cm^-1 counted as 60): 591.1 J/(mol K)
Rotational constants (GHz): 0.501, 0.228, 0.171

CN[C@H](C)Oc1ncc(S(N)(=O)=O)cc1/C=N\O, C9H14N4O4S

Frequencies (harmonic, cm-1): 8, 18, 36, 46, 81, 102, 116, 123, 140, 165, 187, 218, 228, 245, 252, 275, 297, 358, 370, 383, 415, 420, 457, 473, 496, 506, 526, 555, 574, 625, 634, 655, 682, 763, 785, 802, 810, 882, 890, 902, 924, 938, 959, 977, 980, 1024, 1066, 1092, 1105, 1129, 1159, 1164, 1204, 1219, 1234, 1284, 1303, 1327, 1357, 1363, 1398, 1406, 1416, 1429, 1438, 1464, 1479, 1497, 1502, 1513, 1519, 1540, 1590, 1609, 1629, 1684, 3005, 3061, 3097, 3114, 3136, 3146, 3151, 3204, 3215, 3268, 3540, 3569, 3656, 3839
Zero-point energy: 654.5 kJ/mol
Entropy at 298.15 K (vibrations below 60 cm^-1 counted as 60): 584.0 J/(mol K)
Rotational constants (GHz): 0.563, 0.229, 0.179

COc1ccc(C[C@H](C=O)P(C)C)cc1, C12H17O2P

Frequencies (harmonic, cm-1): 23, 34, 44, 63, 89, 123, 150, 167, 186, 212, 216, 245, 253, 266, 280, 306, 344, 368, 372, 424, 447, 518, 541, 582, 646, 668, 706, 727, 730, 774, 823, 826, 838, 854, 873, 883, 918, 947, 968, 977, 1003, 1030, 1062, 1083, 1100, 1127, 1165, 1183, 1196, 1204, 1214, 1235, 1287, 1314, 1321, 1336, 1337, 1340, 1370, 1420, 1454, 1465, 1468, 1480, 1480, 1484, 1490, 1507, 1518, 1555, 1630, 1666, 1757, 2904, 3021, 3029, 3032, 3033, 3062, 3083, 3089, 3118, 3123, 3124, 3129, 3159, 3168, 3169, 3206, 3219
Zero-point energy: 696.0 kJ/mol
Entropy at 298.15 K (vibrations below 60 cm^-1 counted as 60): 543.7 J/(mol K)
Rotational constants (GHz): 1.434, 0.213, 0.210